Bond lengths and angles of O=N[C@@H](CCO)c1ccc([N+](=O)[O-])cc1 (calculated, isolated molecules, atoms numbered as in the SMILES, hydrogens last)

bond,length (Å)
O1=N2,1.204
N2-C3,1.500
C3-C4,1.532
C4-C5,1.513
C5-O6,1.421
C3-C7,1.501
C7:C8,1.394
C8:C9,1.389
C9:C10,1.385
C10-N11,1.468
N11=O12,1.222
N11-O13,1.222
C10:C14,1.386
C14:C15,1.387
C15:C7,1.397

angle,value (degrees)
O1-N2-C3,113.0
N2-C3-C4,105.4
N2-C3-C7,108.4
C4-C3-C7,112.9
C3-C4-C5,112.1
C4-C5-O6,107.6
C3-C7-C8,119.7
C3-C7-C15,120.8
C8-C7-C15,119.5
C7-C8-C9,120.7
C8-C9-C10,118.4
C9-C10-N11,118.8
C9-C10-C14,122.4
N11-C10-C14,118.8